# Conformers of Cc1ccc([C@H](O)[C@H](O)C=O)cc1, calculated (isolated molecules, atoms numbered as in the SMILES, hydrogens last, ±0.1 kcal/mol)

conformer	shape	relative energy (kcal/mol)
1	C4-C5-C6-O7 -167°; C5-C6-O7-H20 -172°; C5-C6-C8-O9 -180°; C6-C8-O9-H22 -131°; C6-C8-C10-O11 125°; hydrogen bond O7-H···O9 2.28 Å; hydrogen bond O9-H···O11 2.01 Å	0.00
2	C4-C5-C6-O7 15°; C5-C6-O7-H20 -174°; C5-C6-C8-O9 -178°; C6-C8-O9-H22 -131°; C6-C8-C10-O11 125°; hydrogen bond O9-H···O11 2.01 Å	0.03
3	C4-C5-C6-O7 -143°; C5-C6-O7-H20 46°; C5-C6-C8-O9 -60°; C6-C8-O9-H22 -122°; C6-C8-C10-O11 120°; hydrogen bond O9-H···O11 2.01 Å	2.02
4	C4-C5-C6-O7 -137°; C5-C6-O7-H20 -80°; C5-C6-C8-O9 73°; C6-C8-O9-H22 -117°; C6-C8-C10-O11 121°; hydrogen bond O7-H···O9 2.19 Å; hydrogen bond O9-H···O11 2.04 Å	2.33